Calculated bond lengths and angles (isolated molecules, atoms numbered as in the SMILES, hydrogens last)

**N#CCN[C@@H](O)[C@@H](c1nnn[nH]1)n1nnnc1[N+](=O)[O-]**

bond: length (Å)
- N1#C2: 1.157
- C2-C3: 1.477
- C3-N4: 1.456
- N4-C5: 1.451
- C5-O6: 1.403
- C5-C7: 1.536
- C7-C8: 1.488
- C8:N9: 1.313
- N9:N10: 1.359
- N10:N11: 1.290
- N11:N12: 1.340
- C7-N13: 1.460
- N13:N14: 1.347
- N14:N15: 1.292
- N15:N16: 1.355
- N16:C17: 1.304
- C17-N18: 1.449
- N18=O19: 1.223
- N18-O20: 1.213
- N12:C8: 1.337
- C17:N13: 1.341

angle: value (degrees)
- N1-C2-C3: 172.8
- C2-C3-N4: 112.3
- C3-N4-C5: 114.5
- N4-C5-O6: 113.7
- N4-C5-C7: 109.0
- O6-C5-C7: 107.0
- C5-C7-C8: 112.1
- C5-C7-N13: 109.8
- C8-C7-N13: 112.4
- C7-C8-N9: 122.7
- C7-C8-N12: 128.5
- N9-C8-N12: 108.6
- C8-N9-N10: 105.6
- N9-N10-N11: 110.9

**N#CCN[C@@H](O)[C@H](c1nnn[nH]1)n1nnnc1[N+](=O)[O-]**

bond: length (Å)
- N1#C2: 1.157
- C2-C3: 1.479
- C3-N4: 1.452
- N4-C5: 1.439
- C5-O6: 1.410
- C5-C7: 1.538
- C7-C8: 1.489
- C8:N9: 1.313
- N9:N10: 1.359
- N10:N11: 1.289
- N11:N12: 1.341
- C7-N13: 1.460
- N13:N14: 1.348
- N14:N15: 1.293
- N15:N16: 1.352
- N16:C17: 1.305
- C17-N18: 1.449
- N18=O19: 1.224
- N18-O20: 1.211
- N12:C8: 1.337
- C17:N13: 1.341

angle: value (degrees)
- N1-C2-C3: 173.6
- C2-C3-N4: 113.3
- C3-N4-C5: 115.2
- N4-C5-O6: 115.2
- N4-C5-C7: 111.0
- O6-C5-C7: 103.9
- C5-C7-C8: 111.5
- C5-C7-N13: 109.2
- C8-C7-N13: 113.0
- C7-C8-N9: 122.3
- C7-C8-N12: 128.9
- N9-C8-N12: 108.6
- C8-N9-N10: 105.6
- N9-N10-N11: 110.9

**N#CCN[C@@]1(CN)C[C@@H]1C(F)(F)F**

bond: length (Å)
- N1#C2: 1.157
- C2-C3: 1.479
- C3-N4: 1.452
- N4-C5: 1.442
- C5-C6: 1.522
- C6-N7: 1.464
- C5-C8: 1.499
- C8-C9: 1.506
- C9-C10: 1.490
- C10-F11: 1.343
- C10-F12: 1.339
- C10-F13: 1.339
- C9-C5: 1.503

angle: value (degrees)
- N1-C2-C3: 177.0
- C2-C3-N4: 115.2
- C3-N4-C5: 115.2
- N4-C5-C6: 116.8
- N4-C5-C8: 113.9
- N4-C5-C9: 112.7
- C6-C5-C8: 119.1
- C6-C5-C9: 122.1
- C8-C5-C9: 60.3
- C5-C6-N7: 109.0
- C5-C8-C9: 60.0
- C8-C9-C10: 121.6
- C8-C9-C5: 59.7
- C10-C9-C5: 123.0

**N#CCOC(=O)[C@@]1(C(=O)O)CCCC[C@@H]1S(=O)(=O)Nc1cn[nH]c1**

bond: length (Å)
- N1#C2: 1.155
- C2-C3: 1.461
- C3-O4: 1.432
- O4-C5: 1.333
- C5=O6: 1.212
- C5-C7: 1.523
- C7-C8: 1.542
- C8=O9: 1.207
- C8-O10: 1.323
- C7-C11: 1.559
- C11-C12: 1.522
- C12-C13: 1.523
- C13-C14: 1.525
- C14-C15: 1.528
- C15-S16: 1.809
- S16=O17: 1.425
- S16=O18: 1.435
- S16-N19: 1.630
- N19-C20: 1.412
- C20:C21: 1.409
- C21:N22: 1.329
- N22:N23: 1.340
- N23:C24: 1.353
- C15-C7: 1.541
- C24:C20: 1.377

angle: value (degrees)
- N1-C2-C3: 178.3
- C2-C3-O4: 107.1
- C3-O4-C5: 114.0
- O4-C5-O6: 122.1
- O4-C5-C7: 112.7
- O6-C5-C7: 124.9
- C5-C7-C8: 111.3
- C5-C7-C11: 104.8
- C5-C7-C15: 111.5
- C8-C7-C11: 107.7
- C8-C7-C15: 112.1
- C11-C7-C15: 109.1
- C7-C8-O9: 121.3
- C7-C8-O10: 117.5